Conformers (calculated, isolated molecules, atoms numbered as in the SMILES, hydrogens last, from a machine-learned potential, ±0.1 kcal/mol):

ON(/C=N/c1ccc2ccccc2n1)[C@@H]1CCC[C@H]2NCN[C@@H]12:

conformer	shape	ΔE (kcal/mol)
1	H24-O1-N2-C3 -3°; O1-N2-C3-N4 6°; C3-N4-C5-C6 170°; O1-N2-C15-C16 62°; N2 on C15 equatorial; N20 on C19 axial; N22 on C23 equatorial; hydrogen bond O1-H···N4 1.90 Å	0.00
2	H24-O1-N2-C3 5°; O1-N2-C3-N4 -8°; C3-N4-C5-C6 -172°; O1-N2-C15-C16 63°; hydrogen bond O1-H···N4 1.87 Å	0.16
3	H24-O1-N2-C3 -4°; O1-N2-C3-N4 6°; C3-N4-C5-C6 172°; O1-N2-C15-C16 61°; N2 on C15 equatorial; N20 on C19 axial; N22 on C23 equatorial; hydrogen bond O1-H···N4 1.91 Å	0.90
4	H24-O1-N2-C3 5°; O1-N2-C3-N4 -7°; C3-N4-C5-C6 -177°; O1-N2-C15-C16 70°; N2 on C15 axial; N20 on C19 equatorial; N22 on C23 axial; hydrogen bond O1-H···N4 1.87 Å	1.49
5	H24-O1-N2-C3 -3°; O1-N2-C3-N4 4°; C3-N4-C5-C6 179°; O1-N2-C15-C16 72°; N2 on C15 axial; N20 on C19 equatorial; N22 on C23 axial; hydrogen bond O1-H···N4 1.88 Å	1.64

ON(/C=N/c1ccc2ccccc2n1)[C@@H]1CCC[C@H]2NCN[C@H]12:

conformer	shape	ΔE (kcal/mol)
1	H24-O1-N2-C3 4°; O1-N2-C3-N4 -4°; C3-N4-C5-C6 -171°; O1-N2-C15-C16 55°; N2 on C15 axial; N20 on C19 equatorial; N22 on C23 equatorial; hydrogen bond O1-H···N4 1.87 Å	0.00
2	H24-O1-N2-C3 -2°; O1-N2-C3-N4 5°; C3-N4-C5-C6 176°; O1-N2-C15-C16 62°; hydrogen bond O1-H···N4 1.87 Å	3.77
3	H24-O1-N2-C3 -137°; O1-N2-C3-N4 -164°; C3-N4-C5-C6 167°; O1-N2-C15-C16 70°; hydrogen bond O1-H···N22 1.97 Å	4.51
4	H24-O1-N2-C3 -7°; O1-N2-C3-N4 6°; C3-N4-C5-C6 173°; O1-N2-C15-C16 -154°; hydrogen bond O1-H···N4 1.87 Å	5.37
5	H24-O1-N2-C3 89°; O1-N2-C3-N4 -166°; C3-N4-C5-C6 180°; O1-N2-C15-C16 -162°; hydrogen bond O1-H···N22 1.94 Å	5.93

ON(CBr)c1sccc1COc1ccoc1:

conformer	shape	ΔE (kcal/mol)
1	H17-O1-N2-C3 -72°; O1-N2-C3-Br4 68°; O1-N2-C5-S6 168°; C8-C9-C10-O11 126°; C9-C10-O11-C12 -73°	0.00
2	H17-O1-N2-C3 131°; O1-N2-C3-Br4 66°; O1-N2-C5-S6 -138°; C8-C9-C10-O11 -140°; C9-C10-O11-C12 67°	1.11
3	H17-O1-N2-C3 63°; O1-N2-C3-Br4 -62°; O1-N2-C5-S6 98°; C8-C9-C10-O11 52°; C9-C10-O11-C12 67°	1.54
4	H17-O1-N2-C3 133°; O1-N2-C3-Br4 66°; O1-N2-C5-S6 -137°; C8-C9-C10-O11 -142°; C9-C10-O11-C12 68°	2.50
5	H17-O1-N2-C3 -118°; O1-N2-C3-Br4 -72°; O1-N2-C5-S6 -10°; C8-C9-C10-O11 -126°; C9-C10-O11-C12 -177°	2.74